Calculated reaction energies (isolated molecules, 298.15 K, ±3 kJ/mol)

| reaction | type | reaction enthalpy (kJ/mol) | ΔG (kJ/mol) |
| --- | --- | --- | --- |
| COC(=O)C1SCCC2(C(=O)OC)NCCC12 + chlorine (ClCl) = COC(=O)C1SC(Cl)CC2(C(=O)OC)NCCC12 + hydrogen chloride (Cl) | chlorination of a saturated carbon | -110.1 | -108.8 |
| COC(=O)C1SCCC2(C(=O)OC)NCCC12 + methane (C) = COC(=O)C1SCCC2(C)NCCC12 + methyl formate (COC=O) | exchange of groups with methane | 39.4 | 33.3 |
| COC(=O)C1SCCC2(C(=O)OC)NCCC12 + hydrogen peroxide (OO) = COC(=O)C1C2CCNC2(C(=O)OC)CCS1=O + water (O) | oxidation of the sulfur atom with hydrogen peroxide | -208.9 | -198.4 |
| COC(=O)C1SCCC2(C(=O)OC)NCCC12 + water (O) = methanol (CO) + COC(=O)C1SCCC2(C(=O)O)NCCC12 | hydrolysis of the C(=O)-O bond | 23.2 | 20.7 |
| O=CN1CCC(S)C1 + hydrogen peroxide (OO) = O=C(O)N1CCC(S)C1 + water (O) | oxidation of the C(=O)-H group with hydrogen peroxide | -349.9 | -344.3 |
| O=CN1CCC(S)C1 + chlorine (ClCl) = O=CN1CC(S)CC1Cl + hydrogen chloride (Cl) | chlorination of a saturated carbon | -135.6 | -133.3 |
| O=CN1CCC(S)C1 + chlorine (ClCl) = O=CN1CCC(S)C1Cl + hydrogen chloride (Cl) | chlorination of a saturated carbon | -138.5 | -135.4 |
| OB(O)C1CCC1OC(F)(F)F + hydrogen ([H][H]) = OB(O)CCCCOC(F)(F)F | opening of the four-membered ring with hydrogen | -124.8 | -95.5 |
| OB(O)C1CCC1OC(F)(F)F + chlorine (ClCl) = OB(O)C1(Cl)CCC1OC(F)(F)F + hydrogen chloride (Cl) | chlorination of a saturated carbon | -132.7 | -129.9 |
| OB(O)C1CCC1OC(F)(F)F + chlorine (ClCl) = OB(O)C1C(Cl)CC1OC(F)(F)F + hydrogen chloride (Cl) | chlorination of a saturated carbon | -124.4 | -123.5 |
| OB(O)C1CCC1OC(F)(F)F + hydrogen ([H][H]) = CCC(COC(F)(F)F)B(O)O | opening of the four-membered ring with hydrogen | -125.6 | -95.2 |